Calculated geometry (gas phase, Å, at the energy minimum)

18
C6H8O4
H 0.915 3.094 -0.543
H 1.270 -0.873 1.818
H -2.000 -0.613 0.668
C -0.476 0.359 -1.072
C -1.135 -1.252 0.496
H -1.437 -2.039 -0.196
O 0.254 1.972 -2.673
O -0.095 -0.476 -0.122
H -0.699 1.830 -2.751
C -0.612 -1.820 1.772
H -1.295 -2.495 2.274
H 0.874 -1.995 3.237
C 0.577 -1.546 2.301
O -1.600 0.503 -1.486
C 1.266 2.049 -0.505
O 2.036 1.650 0.327
C 0.688 1.173 -1.615
H 1.470 0.480 -1.931

Structure: C=CCOC(=O)[C@@H](O)C=O

32
C14H15F3
H 1.414 -4.130 4.428
C -1.534 2.952 -5.220
H 2.065 -1.607 1.628
H 0.590 -4.096 2.863
H -0.762 -0.688 2.353
C 1.172 -1.493 2.240
H 2.342 -2.010 5.430
C -0.019 1.064 -2.323
F -0.382 3.429 -5.706
C -0.172 1.673 -3.557
C -2.229 1.770 -1.703
C -2.389 2.384 -2.938
C -1.047 1.101 -1.371
H -3.032 1.812 -0.979
C 0.132 -0.804 1.747
F -2.408 3.964 -5.202
C -1.358 2.336 -3.866
F -1.990 2.063 -6.116
H 2.338 -3.872 2.949
H 0.909 0.559 -2.100
C 2.324 -1.545 4.444
C 0.117 -0.200 0.432
H -3.307 2.902 -3.174
H 0.250 -1.950 4.080
H -1.817 0.571 0.578
H 1.013 -0.321 -0.167
H 3.294 -1.716 3.975
C 1.393 -3.652 3.449
C 1.207 -2.141 3.589
C -0.941 0.474 -0.054
H 0.631 1.642 -4.280
H 2.194 -0.472 4.571

Structure: CC(C)/C=C/C=C/c1ccc(C(F)(F)F)cc1

25
C13H11N
C 3.061 -3.930 1.123
H -2.515 5.035 -1.516
H 1.101 -4.765 1.352
C 0.961 -2.739 0.786
C -2.143 3.012 -0.899
H 0.325 -0.154 0.062
C -1.237 -1.614 0.460
N -0.495 4.701 -1.349
C -0.745 -0.307 0.096
H -2.641 0.538 -0.165
H -3.192 2.751 -0.856
C 0.439 3.792 -1.045
C 1.643 -3.860 1.102
H 1.524 -1.849 0.538
C -0.480 -2.693 0.767
C 4.267 -4.013 1.144
H -2.315 -1.726 0.484
C -1.571 0.715 -0.202
H 1.466 4.129 -1.110
H 5.326 -4.077 1.161
H -0.990 -3.615 1.022
C -1.167 2.065 -0.585
C 0.163 2.488 -0.665
H 0.981 1.821 -0.435
C -1.763 4.296 -1.270

Structure: C#C/C=C/C=C\C=C\c1ccncc1

20
C6H11NO2
C 0.763 0.240 -1.817
O -2.045 -1.936 -0.672
O -2.313 -2.351 1.523
H 1.798 -0.113 0.026
H 0.507 -0.805 -1.985
H 2.207 2.272 -0.619
C 0.977 0.514 -0.334
H 0.785 -0.498 2.317
C -0.247 0.121 0.444
H 0.493 2.620 -0.406
N -0.417 -1.298 0.735
H 1.478 2.164 0.986
H -1.016 -0.204 2.502
C -1.664 -1.887 0.621
H -1.157 0.652 0.179
H -0.053 0.855 -2.202
H 1.659 0.476 -2.389
C -0.180 -0.389 1.842
H -2.885 -2.408 -0.678
C 1.311 1.977 -0.074

Structure: CC(C)[C@@H]1CN1C(=O)O

21
C6H11NO2S
H -2.511 0.475 -0.358
C -1.003 -0.929 -0.948
H -0.843 2.199 0.498
H 2.227 -0.560 -0.685
H -1.062 -0.642 -2.003
C 0.895 1.006 0.027
H 1.161 0.136 -1.920
S -2.040 -2.373 -0.669
O 1.269 1.731 2.267
C 1.226 -0.176 -0.871
H 1.284 -0.657 2.928
H 1.540 1.843 -0.242
H 0.907 -1.253 1.336
H -0.654 1.826 -1.212
H -1.509 -3.117 -1.645
H -1.522 -0.134 0.968
O 0.343 -1.275 -0.649
C 1.141 0.782 1.515
N 1.210 -0.505 1.938
C -0.565 1.414 -0.204
C -1.494 0.211 -0.068

Structure: NC(=O)[C@@H]1CC[C@H](S)OC1

32
C9H16BrNO4S
H -1.089 -1.369 -3.281
H 2.616 -2.004 -1.198
C -0.157 -0.228 -1.708
C -1.082 -1.326 -2.194
C -0.750 1.372 1.217
H -2.087 -1.106 -1.837
O 2.397 0.423 -1.775
O -0.069 -0.373 -0.314
H 1.957 -0.610 1.268
H -0.688 1.125 -3.282
N 1.890 -2.012 -1.898
Br -2.183 -0.127 4.979
O 1.385 -0.554 -3.836
H 0.452 -0.645 3.547
C 0.417 0.717 0.489
H 1.729 0.898 2.162
C 1.213 0.100 1.626
H -0.767 -2.285 -1.790
C 0.142 -0.542 2.510
H -1.598 1.566 0.564
C -1.100 0.389 2.351
H 0.062 1.936 -1.910
S 1.507 -0.502 -2.411
C -0.618 1.138 -2.197
O -1.174 2.220 3.942
C -1.389 1.097 3.646
H -0.423 2.322 1.642
H -1.976 -0.210 2.116
H -0.110 -1.532 2.140
H 1.008 1.403 -0.109
H 2.090 -2.622 -2.677
H -1.605 1.341 -1.785

Structure: CC(C)(O[C@@H]1CC[C@@H](C(=O)Br)C1)S(N)(=O)=O